## Computed conformers (isolated molecules, atoms numbered as in the SMILES, hydrogens last, ±0.4 kJ/mol)

### S[C@H]1CC[C@H]2CCCCO[C@@H]2N1

conformer: shape | energy above the lowest (kJ/mol)
1: H13-S1-C2-C3 169°; S1 on C2 axial; C6 on C5 equatorial; O10 on C11 equatorial | 0.0
2: H13-S1-C2-C3 -55°; S1 on C2 axial; C6 on C5 equatorial; O10 on C11 equatorial | 1.1
3: H13-S1-C2-C3 71°; S1 on C2 axial; C6 on C5 equatorial; O10 on C11 equatorial | 2.8
4: H13-S1-C2-C3 -175°; S1 on C2 axial; C6 on C5 equatorial; O10 on C11 equatorial | 8.8
5: H13-S1-C2-C3 -175°; S1 on C2 axial; C6 on C5 equatorial; O10 on C11 equatorial | 12.5

### S[C@H]1CC[C@@H]2CCCCO[C@@H]2N1

1: H13-S1-C2-C3 -63°; S1 on C2 equatorial; C6 on C5 equatorial; O10 on C11 axial | 0.0
2: H13-S1-C2-C3 168° | 3.8
3: H13-S1-C2-C3 -54° | 6.1
4: H13-S1-C2-C3 84°; S1 on C2 equatorial; C6 on C5 equatorial; O10 on C11 axial | 6.6
5: H13-S1-C2-C3 57° | 10.5

### NC(=O)C/C(O)=C/C(=O)O

1: H11-N1-C2-O3 -174°; N1-C2-C4-C5 -47°; C2-C4-C5-O6 71°; C4-C5-O6-H15 -179°; C5-C7-C8-O9 0°; hydrogen bond O6-H···O9 1.69 Å | 0.0
2: H11-N1-C2-O3 174°; N1-C2-C4-C5 102°; C2-C4-C5-O6 -160°; C4-C5-O6-H15 -178°; C5-C7-C8-O9 0°; hydrogen bond O6-H···O9 1.70 Å | 9.7
3: H11-N1-C2-O3 -174°; N1-C2-C4-C5 -49°; C2-C4-C5-O6 72°; C4-C5-O6-H15 -179°; C5-C7-C8-O9 179° | 21.9